## Calculated geometry and vibrations (isolated molecules, Å, at the energy minimum)

### N#C[C@@H]1CCC[C@@H](S)C1, C7H11NS

20
N#C[C@@H]1CCC[C@@H](S)C1
C 0.6801 0.3493 1.4943
H -2.2694 0.0082 -0.3058
H -1.3910 0.8302 1.8821
C -0.7242 0.7493 1.0226
H -1.4073 -1.2384 0.5895
N -0.6438 3.0976 -0.1477
H -2.0670 -1.2007 -2.6210
H 1.0822 1.1156 2.1561
C 1.0444 -0.9333 -0.6428
H 1.7075 -1.0686 -1.4971
H 0.5800 -0.5698 2.0761
H 2.5899 -0.2091 0.6745
S -0.9552 -1.8343 -2.2306
H -0.2572 0.3921 -1.7122
C -1.2850 -0.2981 0.0481
C -0.3432 -0.5254 -1.1275
H 1.7646 1.0520 -0.2223
H 0.9716 -1.8985 -0.1318
C 1.6130 0.1117 0.3134
C -0.6898 2.0703 0.3820

Frequencies (harmonic, cm-1): 89, 111, 184, 202, 241, 254, 321, 340, 390, 425, 480, 584, 656, 754, 796, 850, 873, 881, 905, 935, 974, 1015, 1056, 1078, 1118, 1139, 1169, 1214, 1232, 1275, 1296, 1323, 1340, 1354, 1379, 1390, 1391, 1403, 1484, 1490, 1498, 1507, 2286, 2702, 3021, 3038, 3042, 3045, 3061, 3070, 3091, 3094, 3100, 3102
Zero-point energy: 105.9 kcal/mol
Entropy at 298.15 K (vibrations below 60 cm^-1 counted as 60): 390.0 J/(mol K)
Rotational constants (GHz): 2.176, 0.959, 0.807

### N#C[C@@H]1CCC[C@H](S)C1, C7H11NS

20
N#C[C@@H]1CCC[C@H](S)C1
C 1.6882 -0.9109 -1.9323
C -0.5779 -1.0647 -0.9733
C -1.3874 -0.9096 0.3073
H 0.7846 1.3623 -0.8211
H -1.5866 1.2339 0.2259
C 0.9037 -0.7841 -0.7023
H -0.9342 -0.3558 -1.7246
H -0.6951 -2.0641 -1.3913
C 0.2717 0.7652 1.1778
N 2.2891 -0.9863 -2.9178
H 0.0179 3.1028 0.9465
H 2.1538 0.7879 0.1194
H -1.7648 0.5741 1.8435
H -2.4428 -1.0881 0.1016
S 0.5311 2.3854 1.9539
H 1.2808 -1.5318 0.0012
H 0.6422 0.0633 1.9311
C 1.1004 0.6114 -0.0919
C -1.2014 0.4771 0.9163
H -1.0733 -1.6679 1.0303

Frequencies (harmonic, cm-1): 104, 124, 141, 199, 246, 279, 318, 346, 376, 426, 491, 534, 550, 739, 805, 854, 879, 912, 924, 954, 962, 1046, 1061, 1089, 1118, 1143, 1166, 1224, 1264, 1286, 1300, 1312, 1333, 1348, 1371, 1381, 1383, 1402, 1486, 1490, 1495, 1508, 2290, 2693, 3020, 3027, 3030, 3036, 3042, 3048, 3089, 3098, 3100, 3109
Zero-point energy: 105.7 kcal/mol
Entropy at 298.15 K (vibrations below 60 cm^-1 counted as 60): 391.3 J/(mol K)
Rotational constants (GHz): 2.299, 0.849, 0.651

### N#C[C@@H]1CCC[C@@H]([N+](=O)[O-])C1, C7H10N2O2

21
N#C[C@@H]1CCC[C@@H]([N+](=O)[O-])C1
H 0.0974 -2.0735 -0.4859
C -1.2511 -0.3933 -0.5915
H 0.5682 -1.9128 1.9384
C 0.5073 1.1597 0.3294
H -2.0192 0.0792 0.0236
C 1.1454 -0.0084 1.0929
H -1.3851 -2.2839 0.4254
O -0.5603 2.0009 -2.7866
H 1.5838 0.3732 2.0154
C 0.0955 -1.0790 1.4213
C -0.1923 0.6493 -0.9209
H 1.2614 1.9009 0.0664
N -0.8489 1.8068 -1.6170
C -0.6162 -1.5590 0.1620
N 3.0732 -1.0669 -0.3409
H -1.7236 -0.7403 -1.5105
O -1.6418 2.4720 -0.9660
H 0.5245 0.2661 -1.6439
H -0.2300 1.6360 0.9751
C 2.2389 -0.5952 0.3067
H -0.6272 -0.6318 2.1067

Frequencies (harmonic, cm-1): 24, 80, 109, 169, 210, 249, 294, 316, 369, 399, 478, 532, 582, 651, 727, 754, 797, 836, 878, 900, 934, 945, 981, 1031, 1057, 1080, 1119, 1152, 1171, 1224, 1255, 1294, 1305, 1336, 1348, 1358, 1380, 1388, 1396, 1405, 1418, 1490, 1495, 1502, 1513, 1612, 2288, 3042, 3048, 3050, 3063, 3078, 3098, 3102, 3107, 3113, 3126
Zero-point energy: 108.2 kcal/mol
Entropy at 298.15 K (vibrations below 60 cm^-1 counted as 60): 411.2 J/(mol K)
Rotational constants (GHz): 1.862, 0.783, 0.686

### N#C[C@@H]1CCC[C@H]([N+](=O)[O-])C1, C7H10N2O2

21
N#C[C@@H]1CCC[C@H]([N+](=O)[O-])C1
C 0.5286 1.1076 0.1985
N -1.8478 -1.5891 -3.0945
C -0.1810 -0.8044 -1.2306
C -0.4311 0.6714 -0.8971
N 0.2568 2.5457 0.5357
H -1.4552 0.7977 -0.5453
H 1.5566 1.1056 -0.1582
H -0.3008 1.2882 -1.7858
H 1.6610 -1.3404 0.7809
C -0.3219 -1.6819 0.0184
H -0.6238 0.3950 1.8463
O 1.1673 3.3440 0.3764
C 0.3850 0.2610 1.4530
H -1.3542 -1.6228 0.3703
H 1.0887 0.6035 2.2117
C 0.6272 -1.2056 1.1109
O -0.8581 2.8194 0.9519
C -1.1029 -1.2432 -2.2806
H -0.1265 -2.7218 -0.2396
H 0.8325 -0.9143 -1.6266
H 0.4996 -1.8155 2.0041

Frequencies (harmonic, cm-1): 26, 96, 119, 128, 218, 250, 294, 316, 360, 394, 485, 506, 538, 578, 729, 751, 804, 862, 894, 911, 934, 963, 973, 1052, 1068, 1095, 1117, 1155, 1173, 1234, 1278, 1291, 1308, 1327, 1338, 1363, 1384, 1388, 1390, 1404, 1417, 1494, 1497, 1500, 1516, 1613, 2294, 3033, 3036, 3050, 3054, 3063, 3098, 3099, 3107, 3112, 3124
Zero-point energy: 108.1 kcal/mol
Entropy at 298.15 K (vibrations below 60 cm^-1 counted as 60): 413.1 J/(mol K)
Rotational constants (GHz): 1.918, 0.698, 0.573

### NC(=O)[C@@H]1CCC[C@H](C(=O)O)C1, C8H13NO3

25
NC(=O)[C@@H]1CCC[C@H](C(=O)O)C1
H 1.2627 -1.3462 1.9695
C -0.2858 -0.1278 1.0828
H 1.9061 0.2154 -1.4221
C -0.2145 -0.0527 -1.4333
H 1.3825 -1.1871 -2.3291
H 2.4445 -1.8524 -0.1686
H 0.1744 1.5992 -0.0937
H 0.7674 -2.3592 -0.2327
C -0.4447 0.8222 -2.6372
O -1.7567 1.1021 -2.8071
O 0.4040 1.2521 -3.3731
H 1.8306 0.1266 1.1966
C 1.4195 -1.4815 -0.1837
C -0.5037 0.7073 2.3299
H -1.6277 0.7717 4.0290
H -1.8098 1.6828 -3.5764
H -1.9898 -0.5707 2.9964
N -1.4653 0.2610 3.1806
H -1.0056 -0.9533 1.0612
H -0.9405 -0.8701 -1.4932
O 0.1460 1.7102 2.5556
H -1.5219 1.1289 -0.1740
C 1.1310 -0.7056 1.0956
C 1.1993 -0.6166 -1.4187
C -0.5020 0.7438 -0.1544

Frequencies (harmonic, cm-1): 19, 32, 98, 114, 122, 134, 224, 252, 290, 311, 328, 388, 476, 491, 516, 581, 597, 630, 654, 740, 773, 807, 842, 887, 893, 919, 963, 965, 1036, 1062, 1088, 1091, 1120, 1137, 1147, 1186, 1229, 1260, 1282, 1298, 1303, 1330, 1347, 1367, 1375, 1378, 1386, 1426, 1437, 1491, 1494, 1498, 1512, 1626, 1764, 1816, 3012, 3018, 3026, 3039, 3046, 3050, 3082, 3089, 3098, 3102, 3611, 3755, 3771
Zero-point energy: 133.3 kcal/mol
Entropy at 298.15 K (vibrations below 60 cm^-1 counted as 60): 455.3 J/(mol K)
Rotational constants (GHz): 1.532, 0.556, 0.465

### NC(=O)[C@@H]1CCC[C@@H](C(F)(F)F)C1, C8H12F3NO

25
NC(=O)[C@@H]1CCC[C@@H](C(F)(F)F)C1
C -1.0652 0.2339 1.2974
O -1.2285 -0.0275 -2.1386
H -1.5949 -1.6783 0.4739
H -2.0858 0.5478 1.5189
H 0.3846 -1.8560 -1.0525
H -3.5886 -0.3485 -0.0829
H 1.8608 1.8752 0.4615
H 0.7779 -1.7660 0.6638
H -0.2205 2.1519 1.7963
H 0.9758 0.4824 -1.3701
C -1.0483 -0.7873 0.1512
C 1.2427 1.0107 0.7008
C 1.2937 0.0014 -0.4447
F 2.7879 -1.3235 -1.7057
C -0.1946 1.4404 0.9707
C -1.7767 -0.2536 -1.0764
F 3.2322 -1.0806 0.3870
H -0.6787 -0.2567 2.1944
N -3.1064 -0.0172 -0.8958
C 2.7083 -0.4609 -0.6845
F 3.5232 0.5634 -0.9740
H -3.6448 0.2403 -1.7029
C 0.3835 -1.2004 -0.1838
H -0.5950 1.9550 0.0927
H 1.6573 0.5539 1.6035

Frequencies (harmonic, cm-1): 26, 61, 77, 129, 162, 207, 246, 258, 284, 295, 358, 385, 411, 455, 485, 529, 551, 565, 576, 651, 705, 730, 801, 807, 868, 892, 914, 926, 962, 1015, 1067, 1081, 1090, 1126, 1132, 1161, 1178, 1192, 1234, 1266, 1290, 1299, 1312, 1327, 1347, 1376, 1380, 1388, 1395, 1429, 1438, 1486, 1493, 1499, 1511, 1628, 1760, 3025, 3030, 3036, 3037, 3048, 3084, 3089, 3089, 3104, 3117, 3604, 3742
Zero-point energy: 127.6 kcal/mol
Entropy at 298.15 K (vibrations below 60 cm^-1 counted as 60): 457.7 J/(mol K)
Rotational constants (GHz): 1.455, 0.502, 0.445